Computed geometry and vibrations of O=[N+]([O-])/C(=N/c1c[nH]nn1)c1ccccc1[N+](=O)[O-], C9H6N6O4 (gas phase, Å, at the energy minimum):

25
O=[N+]([O-])/C(=N/c1c[nH]nn1)c1ccccc1[N+](=O)[O-]
C 0.2902 -0.6468 2.7000
O -2.3586 0.8203 -1.1673
N 0.7743 1.3004 -1.3723
C -1.8501 -1.1496 1.7255
H -2.7875 -1.6821 1.7086
N -0.6005 2.8046 -0.2386
H 2.8971 0.6552 -3.2386
O -0.4129 3.6200 -1.1130
H -1.1070 -2.0629 3.5110
C 0.5488 0.2592 1.6808
N 1.0272 -1.1431 -1.2244
O -3.5762 -0.7483 -0.3045
C 2.3687 -0.0541 -2.6307
C -0.0238 1.4236 -0.4094
H 3.2466 -1.9054 -3.1967
N 1.7724 -2.0331 -1.8024
H 1.0263 -0.8020 3.4752
C -0.3852 0.4773 0.6717
C -1.5776 -0.2365 0.7212
N -2.5823 -0.0437 -0.3273
H 1.4828 0.8030 1.6583
O -1.2215 2.9838 0.8007
C -0.9067 -1.3534 2.7222
N 2.5908 -1.3793 -2.6472
C 1.3644 0.0930 -1.7026

Frequencies (harmonic, cm-1): 21, 34, 40, 58, 77, 103, 116, 146, 163, 227, 264, 301, 323, 371, 410, 429, 432, 508, 515, 588, 600, 619, 674, 691, 695, 723, 734, 744, 771, 785, 802, 826, 854, 873, 895, 975, 980, 1003, 1012, 1040, 1047, 1061, 1108, 1126, 1172, 1180, 1238, 1270, 1294, 1330, 1338, 1357, 1365, 1386, 1480, 1498, 1520, 1586, 1589, 1626, 1626, 1667, 1748, 3191, 3204, 3216, 3237, 3299, 3668
Zero-point energy: 435.7 kJ/mol
Entropy at 298.15 K (vibrations below 60 cm^-1 counted as 60): 527.5 J/(mol K)
Rotational constants (GHz): 0.484, 0.359, 0.291